# Bonds broken and formed, computed (isolated molecules, 298.15 K, bond dissociation enthalpies in kcal/mol, ±0.5 kcal/mol)

Oc1cnccc1Cl + methane, C → Cc1cnccc1Cl + water, O: ΔH -6.9 kcal/mol
  broken: C-O in Oc1cnccc1Cl 113.8, C-H in methane, C 104.7
  formed: C-C in Cc1cnccc1Cl 106.8, O-H in water, O 118.6

Oc1cnccc1F + chloromethane, CCl → methane, C + Oc1cnc(Cl)cc1F: ΔH -5.4 kcal/mol
  broken: H-C in Oc1cnccc1F 108.5, C-Cl in chloromethane, CCl 83.6
  formed: H-C in methane, C 104.7, C-Cl in Oc1cnc(Cl)cc1F 92.8

Sc1cnccc1-c1ccccc1 + chlorine, ClCl → Sc1cnccc1-c1ccc(Cl)cc1 + hydrogen chloride, Cl: ΔH -28.8 kcal/mol
  broken: C-H in Sc1cnccc1-c1ccccc1 113.0, Cl-Cl in chlorine, ClCl 57.8
  formed: C-Cl in Sc1cnccc1-c1ccc(Cl)cc1 96.6, H-Cl in hydrogen chloride, Cl 103.0